Calculated geometry and vibrations (isolated molecules, Å, at the energy minimum)

FC(F)[C@@H]1C[C@H]2CN[C@@H](OCC3CCCCC3)[C@@H](Cl)[C@@H]2CO1, C16H26ClF2NO2

Harmonic vibrations (cm^-1): 19, 33, 41, 56, 68, 76, 102, 108, 144, 156, 192, 223, 227, 239, 266, 277, 294, 318, 329, 348, 372, 380, 406, 421, 433, 445, 476, 482, 497, 512, 548, 568, 588, 621, 694, 774, 795, 796, 803, 814, 844, 857, 864, 879, 908, 912, 936, 942, 965, 978, 982, 987, 1000, 1031, 1052, 1060, 1075, 1082, 1092, 1102, 1108, 1122, 1128, 1134, 1146, 1152, 1164, 1176, 1183, 1192, 1199, 1213, 1216, 1249, 1262, 1268, 1283, 1286, 1290, 1296, 1311, 1315, 1325, 1333, 1344, 1349, 1357, 1369, 1373, 1379, 1386, 1388, 1390, 1394, 1397, 1407, 1410, 1416, 1417, 1422, 1429, 1436, 1486, 1488, 1491, 1492, 1495, 1498, 1504, 1510, 1512, 1517, 2975, 2984, 3004, 3006, 3010, 3015, 3018, 3021, 3023, 3037, 3042, 3052, 3059, 3064, 3067, 3074, 3076, 3078, 3080, 3082, 3082, 3092, 3099, 3109, 3133, 3543
Zero-point energy: 262.6 kcal/mol
Entropy at 298.15 K (vibrations below 60 cm^-1 counted as 60): 619.7 J/(mol K)
Rotational constants (GHz): 0.523, 0.116, 0.101

48
FC(F)[C@@H]1C[C@H]2CN[C@@H](OCC3CCCCC3)[C@@H](Cl)[C@@H]2CO1
F -1.928 0.067 6.173
C -2.568 -0.641 5.205
F -3.264 0.260 4.459
C -1.544 -1.409 4.388
C -0.560 -0.526 3.625
C -1.127 -0.007 2.310
C -0.083 0.729 1.489
N -0.691 1.166 0.233
C -1.149 0.066 -0.579
O -0.134 -0.871 -0.893
C 0.278 -0.862 -2.250
C 1.104 0.354 -2.638
C 1.501 0.263 -4.110
C 2.343 1.462 -4.538
C 3.576 1.613 -3.654
C 3.185 1.704 -2.183
C 2.346 0.502 -1.764
C -2.243 -0.656 0.204
Cl -2.928 -1.964 -0.812
C -1.697 -1.185 1.516
C -2.743 -1.893 2.356
O -2.186 -2.374 3.578
H -3.288 -1.308 5.677
H -0.993 -1.992 5.129
H 0.325 -1.130 3.410
H -0.247 0.297 4.268
H -1.943 0.692 2.512
H 0.260 1.614 2.026
H 0.780 0.072 1.326
H -0.045 1.734 -0.298
H -1.572 0.471 -1.502
H -0.599 -0.948 -2.901
H 0.878 -1.765 -2.378
H 0.484 1.253 -2.518
H 2.080 -0.655 -4.259
H 0.609 0.181 -4.735
H 1.735 2.369 -4.465
H 2.635 1.361 -5.584
H 4.228 0.746 -3.796
H 4.148 2.493 -3.951
H 4.076 1.776 -1.556
H 2.610 2.621 -2.021
H 2.945 -0.410 -1.860
H 2.060 0.574 -0.713
H -3.060 0.042 0.381
H -0.891 -1.891 1.292
H -3.583 -1.219 2.552
H -3.118 -2.778 1.851

FCc1cc(-c2cccs2)no1, C8H6FNOS

Harmonic vibrations (cm^-1): 26, 63, 92, 94, 176, 207, 331, 343, 399, 466, 503, 579, 618, 659, 702, 716, 730, 764, 809, 846, 868, 917, 929, 948, 1020, 1041, 1052, 1077, 1101, 1108, 1188, 1260, 1265, 1279, 1377, 1416, 1445, 1488, 1513, 1514, 1599, 1663, 3066, 3116, 3214, 3230, 3255, 3292
Zero-point energy: 79.1 kcal/mol
Entropy at 298.15 K (vibrations below 60 cm^-1 counted as 60): 426.7 J/(mol K)
Rotational constants (GHz): 2.466, 0.402, 0.347

18
FCc1cc(-c2cccs2)no1
F 0.947 -3.033 2.583
C -0.169 -2.301 2.920
C -0.381 -1.248 1.890
C 0.294 -0.908 0.772
C -0.459 0.192 0.260
C -0.195 0.966 -0.941
C 0.837 0.790 -1.827
C 0.801 1.719 -2.897
C -0.257 2.578 -2.799
S -1.213 2.268 -1.415
N -1.491 0.470 1.022
O -1.445 -0.452 2.069
H -0.010 -1.855 3.901
H -1.026 -2.972 2.966
H 1.181 -1.365 0.376
H 1.590 0.025 -1.713
H 1.523 1.749 -3.698
H -0.526 3.377 -3.468